# Electron affinities of radicals, computed (gas phase, 298.15 K, ±0.4 kcal/mol)

radical: anion; electron affinity (kcal/mol)
N#C[C](O)CO: N#C[C-](O)CO; 34.0
N#CC(O)C[O]: N#CC(O)C[O-]; 73.0
N#CC([O])CO: N#CC([O-])CO; 77.0